## Conformers of CNC[C@](C)(C[N+](=O)[O-])c1nc(C(=O)C/C=N\O)nn1CCO, computed (isolated molecules, atoms numbered as in the SMILES, hydrogens last, ±0.1 kcal/mol)

conformer: shape, relative energy (kcal/mol)
1: C1-N2-C3-C4 -175°; N2-C3-C4-C5 162°; C3-C4-C6-N7 167°; C4-C6-N7-O8 66°; C3-C4-C10-N11 43°; hydrogen bond N2-H···N11 2.15 Å; hydrogen bond O23-H···O18 2.09 Å; hydrogen bond O23-H···N19 2.21 Å, 0.00
2: C1-N2-C3-C4 165°; N2-C3-C4-C5 -63°; C3-C4-C6-N7 -178°; C4-C6-N7-O8 89°; C3-C4-C10-N11 21°; hydrogen bond O23-H···O18 2.19 Å; hydrogen bond O23-H···N19 2.19 Å, 0.23
3: C1-N2-C3-C4 -171°; N2-C3-C4-C5 168°; C3-C4-C6-N7 179°; C4-C6-N7-O8 91°; C3-C4-C10-N11 18°; hydrogen bond N2-H···N11 2.18 Å, 2.78
4: C1-N2-C3-C4 169°; N2-C3-C4-C5 63°; C3-C4-C6-N7 -58°; C4-C6-N7-O8 -22°; C3-C4-C10-N11 -172°; hydrogen bond O23-H···N19 2.12 Å, 3.48
5: C1-N2-C3-C4 -156°; N2-C3-C4-C5 68°; C3-C4-C6-N7 -62°; C4-C6-N7-O8 -99°; C3-C4-C10-N11 -133°; hydrogen bond O23-H···N19 2.08 Å, 3.69